# Proton affinities, computed (gas phase, 298.15 K, ±1.9 kJ/mol)

## CC(C)(C)C(O)(C#N)Cc1ccco1

ion formed: atom, proton affinity (kJ/mol)
- CC(C)(C)C(O)(C#[NH+])Cc1ccco1: N, 820.9
- CC(C)(C)C([OH2+])(C#N)Cc1ccco1: O, 800.1

## CC(C)C(C)(O)C#N

- CC(C)C(C)(O)C#[NH+]: N, 799.6
- CC(C)C(C)([OH2+])C#N: O, 745.9

## CC(C)C(O)(C#N)CB(O)O

- CC(C)C(O)(C#[NH+])CB(O)O: N, 820.7
- CC(C)C([OH2+])(C#N)CB(O)O: O, 814.8
- CC(C)C(O)(C#N)CB(O)[OH2+]: O, 791.1

## CC(O)(Br)C#N

- CC(O)(Br)C#[NH+]: N, 761.0
- CC([OH2+])(Br)C#N: O, 679.4

## CC(O)(C#N)B(O)O

- CC(O)(C#[NH+])B(O)O: N, 803.3
- CC([OH2+])(C#N)B(O)O: O, 757.8
- CC(O)(C#N)B(O)[OH2+]: O, 732.5

## CC(O)(C#N)C#N

- CC(O)(C#N)C#[NH+]: N, 733.2
- CC([OH2+])(C#N)C#N: O, 651.0

## CC(O)(C#N)C(N)=O

- CC(O)(C#N)C(N)=[OH+]: O, 826.4
- CC(O)(C#[NH+])C(N)=O: N, 784.2

## CC(O)(C#N)C1CC1

- CC(O)(C#[NH+])C1CC1: N, 792.5
- CC([OH2+])(C#N)C1CC1: O, 754.5